Calculated positions (Å) and forces (kJ/mol/Å, ±0.9), distorted molecules. Atoms in the order of the SMILES, hydrogens last

## C=C(Cl)CO/C=C/S

Energy above the relaxed shape: 315.1 kJ/mol

atom	x (Å)	y (Å)	z (Å)	Fx (kJ/mol/Å)	Fy (kJ/mol/Å)	Fz (kJ/mol/Å)
C1	-0.666	-1.689	-0.906	-51.3	115.0	758.4
C2	0.494	-1.146	-1.063	333.7	150.5	-32.6
Cl3	1.311	-1.310	-2.599	5.1	6.2	-34.5
C4	1.488	-0.354	-0.136	-92.6	-649.9	330.9
O5	0.991	-0.267	1.264	16.0	22.8	-159.3
C6	0.066	0.692	1.386	-379.4	180.4	93.0
C7	-0.666	1.366	0.373	-130.9	68.8	1262.0
S8	-1.709	2.804	0.927	489.8	0.8	147.4
H9	-1.008	-1.678	0.377	62.5	7.7	-407.9
H10	-1.089	-2.357	-1.513	-169.3	-198.9	-229.3
H11	2.456	-0.973	0.053	-163.2	114.5	-97.3
H12	1.634	0.576	-0.414	97.0	421.6	-183.4
H13	-0.328	0.832	2.491	116.0	-31.2	-220.6
H14	-0.360	1.278	-0.471	278.1	-58.9	-1005.6
H15	-2.682	2.386	0.355	-411.4	-149.6	-221.3

## N#C[C@H](C[C@@H]1CO1)C1CCC1

Energy above the relaxed shape: 40.3 kJ/mol

atom	x (Å)	y (Å)	z (Å)	Fx (kJ/mol/Å)	Fy (kJ/mol/Å)	Fz (kJ/mol/Å)
N1	0.701	-2.577	-1.088	-1.5	104.7	25.3
C2	0.497	-1.448	-0.873	-53.3	-44.5	-18.1
C3	0.104	-0.025	-0.608	105.9	-31.2	-98.0
C4	1.234	0.620	0.226	49.6	0.6	-127.3
C5	2.556	0.693	-0.557	-142.1	-240.0	124.6
C6	3.428	1.819	-0.442	141.3	-24.7	-29.6
O7	2.573	1.640	-1.555	-14.7	82.6	-150.8
C8	-1.228	0.062	0.106	-46.6	-64.0	-62.2
C9	-2.493	-0.652	-0.486	198.8	-260.7	25.2
C10	-2.915	-0.974	0.972	66.0	130.2	-7.9
C11	-1.390	-0.722	1.420	-210.6	40.6	-38.8
H12	0.070	0.463	-1.626	-5.1	-31.3	101.1
H13	0.932	1.624	0.448	-13.7	59.1	21.5
H14	1.364	0.081	1.143	8.1	-34.5	54.1
H15	2.975	-0.296	-0.822	-14.0	55.7	7.5
H16	4.489	1.680	-0.646	-21.3	14.1	3.1
H17	3.161	2.610	0.188	-24.9	100.7	80.0
H18	-1.481	1.103	0.225	7.1	43.1	25.3
H19	-2.163	-1.656	-0.991	-56.4	179.3	64.3
H20	-3.143	-0.114	-1.130	-51.5	45.2	-43.9
H21	-3.601	-0.175	1.300	38.3	-33.8	27.1
H22	-3.347	-1.931	1.174	-18.4	-49.6	10.0
H23	-0.876	-1.664	1.404	41.4	-33.5	2.9
H24	-1.254	-0.184	2.352	17.6	-7.9	4.3

## C=C(C)CC#Cc1cccs1

Energy above the relaxed shape: 157.8 kJ/mol

atom	x (Å)	y (Å)	z (Å)	Fx (kJ/mol/Å)	Fy (kJ/mol/Å)	Fz (kJ/mol/Å)
C1	-2.518	0.093	-0.485	225.1	-22.2	172.2
C2	-2.487	0.083	0.862	270.1	-36.6	-259.2
C3	-3.639	0.145	1.674	-441.9	208.9	194.4
C4	-1.152	0.022	1.584	-250.8	-281.2	260.4
C5	0.020	-0.129	0.846	491.5	-3.6	-344.0
C6	1.065	-0.155	0.148	-253.6	-30.0	171.7
C7	2.251	-0.229	-0.683	-246.2	-155.9	304.1
C8	2.593	0.680	-1.560	594.8	-373.5	-148.5
C9	3.903	0.242	-2.129	-31.3	273.3	-199.3
C10	4.395	-0.909	-1.621	11.3	122.5	-123.3
S11	3.379	-1.526	-0.517	-194.9	-128.1	224.9
H12	-1.571	0.029	-1.041	-72.0	10.9	9.3
H13	-3.443	0.113	-0.925	-180.0	7.7	-137.5
H14	-3.601	1.100	2.314	12.0	-131.3	-43.7
H15	-4.631	0.362	1.085	180.6	-75.3	74.0
H16	-3.845	-0.701	2.371	40.3	48.1	-54.3
H17	-1.264	-0.919	2.336	34.0	171.3	-147.2
H18	-1.101	0.823	2.276	18.1	102.6	59.5
H19	2.176	1.524	-1.796	-244.0	422.9	-112.0
H20	4.412	0.830	-2.970	-72.6	-94.2	138.3
H21	5.228	-1.469	-1.915	109.5	-36.4	-39.8